Conformers of CCO[C@H]1CCC[C@@H](NC(C)=O)C1, calculated (gas phase, atoms numbered as in the SMILES, hydrogens last, ±0.4 kJ/mol):

| conformer | shape | relative energy (kJ/mol) |
| --- | --- | --- |
| 1 | C1-C2-O3-C4 176°; C2-O3-C4-C5 76°; C7-C8-N9-C10 -78°; C8-N9-C10-C11 178°; O3 on C4 equatorial; N9 on C8 equatorial | 0.00 |
| 2 | C1-C2-O3-C4 -178°; C2-O3-C4-C5 162°; C7-C8-N9-C10 -159°; C8-N9-C10-C11 -175°; O3 on C4 equatorial; N9 on C8 equatorial | 0.11 |
| 3 | C1-C2-O3-C4 178°; C2-O3-C4-C5 79°; C7-C8-N9-C10 -153°; C8-N9-C10-C11 -175°; O3 on C4 equatorial; N9 on C8 equatorial | 1.45 |
| 4 | C1-C2-O3-C4 84°; C2-O3-C4-C5 84°; C7-C8-N9-C10 -82°; C8-N9-C10-C11 179°; O3 on C4 equatorial; N9 on C8 equatorial | 4.80 |
| 5 | C1-C2-O3-C4 173°; C2-O3-C4-C5 -72°; C7-C8-N9-C10 -156°; C8-N9-C10-C11 -176°; O3 on C4 equatorial; N9 on C8 equatorial | 10.68 |